**Calculated isomers of C10H5F3N2O3 (isolated molecules, 298.15 K, ±3 kJ/mol)**

isomer,ΔH relative to the lowest isomer listed (kJ/mol)
O=C(Oc1ncco1)c1ncccc1C(F)(F)F,0
O=C(Oc1nnco1)c1ccccc1C(F)(F)F,17
O=[N+]([O-])c1cccc2ncc(OC(F)(F)F)cc12,177
O=[N+]([O-])c1cc(OC(F)(F)F)cc2cccnc12,189